Distorted molecules: calculated positions (Å) and forces (eV/Å, ±0.009); atoms in the order of the SMILES, hydrogens last

C=C/C=C(\C(=O)CCO)c1ccc(N)cc1

Energy above the relaxed shape: 2.277 eV

atom x y z Fx Fy Fz
C1 2.838 3.358 -0.224 2.248 1.664 -0.387
C2 2.117 2.370 -0.781 1.525 2.055 -0.111
C3 1.594 1.383 0.011 -2.643 -3.300 3.385
C4 0.788 0.348 -0.413 0.886 -1.082 2.934
C5 0.572 0.124 -1.814 -0.844 0.165 -3.326
O6 1.442 0.129 -2.692 -0.266 -0.064 1.237
C7 -0.893 0.040 -2.311 0.218 -1.867 4.944
C8 -1.618 1.335 -1.973 -2.469 -2.645 -2.858
O9 -1.065 2.362 -2.646 1.734 3.078 -1.926
C10 0.176 -0.708 0.614 1.528 3.839 -1.602
C11 -0.298 -0.215 1.815 -2.015 -5.312 0.617
C12 -0.990 -1.152 2.704 3.182 4.035 -1.491
C13 -0.882 -2.452 2.372 -3.880 -1.971 3.729
N14 -1.619 -3.364 3.237 1.067 -0.822 -1.321
C15 -0.514 -2.885 1.161 1.484 -3.946 -2.103
C16 0.123 -2.041 0.301 -0.595 0.128 -0.484
H17 3.419 4.084 -0.928 -1.319 -1.183 1.535
H18 3.099 3.419 0.883 -0.630 -0.160 -1.646
H19 2.005 2.319 -1.835 -0.137 0.007 -0.704
H20 1.685 1.423 1.168 0.161 0.269 -2.087
H21 -0.849 -0.306 -3.284 -0.281 -0.028 -2.179
H22 -1.367 -0.826 -1.682 0.522 1.439 -1.034
H23 -2.715 1.188 -2.313 1.294 0.198 0.779
H24 -1.598 1.586 -0.956 0.060 0.054 1.494
H25 -0.758 2.227 -3.574 -0.734 -0.515 1.443
H26 -0.327 0.743 2.091 0.178 3.659 0.586
H27 -1.279 -0.722 3.647 -0.484 -0.500 0.236
H28 -1.231 -4.303 3.157 -0.261 0.205 -0.073
H29 -1.619 -3.154 4.210 0.141 0.625 0.496
H30 -0.568 -4.027 0.906 -0.016 2.317 0.558
H31 0.453 -2.367 -0.653 0.345 -0.346 -0.640

CC(=O)/C(C)=C/[C@@H]1CO1

Energy above the relaxed shape: 1.773 eV

atom x y z Fx Fy Fz
C1 -2.548 -0.425 -0.640 -1.615 0.167 2.549
C2 -1.280 -0.322 -1.231 0.325 -2.158 -12.118
O3 -1.322 -0.600 -2.663 0.168 1.237 6.521
C4 0.015 -0.016 -0.830 1.057 0.506 1.843
C5 1.183 0.024 -1.767 -0.290 -0.091 -0.282
C6 0.068 0.219 0.491 0.919 0.329 0.912
C7 1.266 0.563 1.271 -0.054 0.017 0.028
C8 1.404 0.074 2.649 -0.018 0.014 0.039
O9 1.025 1.422 2.398 -0.009 -0.035 0.017
H10 -3.373 -0.677 -1.296 0.469 0.024 -0.311
H11 -2.743 0.531 -0.157 -0.410 -0.007 0.325
H12 -2.462 -1.181 0.141 -0.420 -0.004 0.320
H13 0.969 0.690 -2.601 -0.027 -0.042 0.034
H14 2.095 0.352 -1.276 -0.068 0.004 0.100
H15 1.353 -0.963 -2.196 -0.044 0.031 0.016
H16 -0.836 0.164 1.083 -0.006 0.007 0.025
H17 2.173 0.800 0.734 0.010 -0.003 -0.015
H18 0.623 -0.552 3.062 0.008 0.007 0.001
H19 2.395 -0.058 3.063 0.003 -0.002 -0.007